Bond dissociation enthalpies, calculated (gas phase, 298.15 K, some bonds left out, from a machine-learned potential, ±2 kJ/mol)

**COC(=O)C1CC(C(F)(F)F)CO1**

{"bond": "C-H", "radicals_formed": "COC(=O)[C]1CC(C(F)(F)F)CO1 + hydrogen atom, [H]", "bond_dissociation_enthalpy_kj_per_mol": 358.9}
{"bond": "C-C", "radicals_formed": "CO[C]=O + FC(F)(F)C1C[CH]OC1", "bond_dissociation_enthalpy_kj_per_mol": 365.4}
{"bond": "C-H", "radicals_formed": "COC(=O)C1CC(C(F)(F)F)[CH]O1 + hydrogen atom, [H]", "bond_dissociation_enthalpy_kj_per_mol": 398.9}
{"bond": "C-C", "radicals_formed": "COC(=O)C1C[CH]CO1 + F[C](F)F", "bond_dissociation_enthalpy_kj_per_mol": 412.8}
{"bond": "C-H", "radicals_formed": "COC(=O)C1[CH]C(C(F)(F)F)CO1 + hydrogen atom, [H]", "bond_dissociation_enthalpy_kj_per_mol": 416.5}
{"bond": "C-H", "radicals_formed": "[CH2]OC(=O)C1CC(C(F)(F)F)CO1 + hydrogen atom, [H]", "bond_dissociation_enthalpy_kj_per_mol": 417.6}
{"bond": "C-H", "radicals_formed": "COC(=O)C1C[C](C(F)(F)F)CO1 + hydrogen atom, [H]", "bond_dissociation_enthalpy_kj_per_mol": 417.8}
{"bond": "C-O", "radicals_formed": "methoxy radical, C[O] + O=[C]C1CC(C(F)(F)F)CO1", "bond_dissociation_enthalpy_kj_per_mol": 418.6}
{"bond": "C-F", "radicals_formed": "COC(=O)C1CC([C](F)F)CO1 + fluorine atom, [F]", "bond_dissociation_enthalpy_kj_per_mol": 534.0}

**CCCCCN=[N+]=[N-]**

{"bond": "C-N", "radicals_formed": "[CH2]CCCC + [N]=[N+]=[N-]", "bond_dissociation_enthalpy_kj_per_mol": 303.6}
{"bond": "C-C", "radicals_formed": "[CH2]CCC + [CH2]N=[N+]=[N-]", "bond_dissociation_enthalpy_kj_per_mol": 340.6}
{"bond": "C-C", "radicals_formed": "ethyl radical, [CH2]C + [CH2]CCN=[N+]=[N-]", "bond_dissociation_enthalpy_kj_per_mol": 372.2}
{"bond": "C-C", "radicals_formed": "methyl radical, [CH3] + [CH2]CCCN=[N+]=[N-]", "bond_dissociation_enthalpy_kj_per_mol": 374.6}
{"bond": "C-C", "radicals_formed": "[CH2]CC + [CH2]CN=[N+]=[N-]", "bond_dissociation_enthalpy_kj_per_mol": 377.2}
{"bond": "C-H", "radicals_formed": "CCCC[CH]N=[N+]=[N-] + hydrogen atom, [H]", "bond_dissociation_enthalpy_kj_per_mol": 380.5}
{"bond": "C-H", "radicals_formed": "C[CH]CCCN=[N+]=[N-] + hydrogen atom, [H]", "bond_dissociation_enthalpy_kj_per_mol": 414.0}
{"bond": "C-H", "radicals_formed": "CC[CH]CCN=[N+]=[N-] + hydrogen atom, [H]", "bond_dissociation_enthalpy_kj_per_mol": 414.4}
{"bond": "C-H", "radicals_formed": "CCC[CH]CN=[N+]=[N-] + hydrogen atom, [H]", "bond_dissociation_enthalpy_kj_per_mol": 415.9}
{"bond": "C-H", "radicals_formed": "[CH2]CCCCN=[N+]=[N-] + hydrogen atom, [H]", "bond_dissociation_enthalpy_kj_per_mol": 424.7}

**N#CC1CCCC1CN**

{"bond": "C-C", "radicals_formed": "N#CC1[CH]CCC1 + [CH2]N", "bond_dissociation_enthalpy_kj_per_mol": 338.2}
{"bond": "C-N", "radicals_formed": "[CH2]C1CCCC1C#N + amino radical, [NH2]", "bond_dissociation_enthalpy_kj_per_mol": 360.6}
{"bond": "C-H", "radicals_formed": "N#C[C]1CCCC1CN + hydrogen atom, [H]", "bond_dissociation_enthalpy_kj_per_mol": 367.1}
{"bond": "C-H", "radicals_formed": "N#CC1CCCC1[CH]N + hydrogen atom, [H]", "bond_dissociation_enthalpy_kj_per_mol": 385.8}
{"bond": "C-H", "radicals_formed": "N#CC1CCC[C]1CN + hydrogen atom, [H]", "bond_dissociation_enthalpy_kj_per_mol": 402.5}
{"bond": "C-H", "radicals_formed": "N#CC1C[CH]CC1CN + hydrogen atom, [H]", "bond_dissociation_enthalpy_kj_per_mol": 405.0}
{"bond": "C-H", "radicals_formed": "N#CC1CC[CH]C1CN + hydrogen atom, [H]", "bond_dissociation_enthalpy_kj_per_mol": 405.6}
{"bond": "C-H", "radicals_formed": "N#CC1[CH]CCC1CN + hydrogen atom, [H]", "bond_dissociation_enthalpy_kj_per_mol": 407.7}
{"bond": "N-H", "radicals_formed": "N#CC1CCCC1C[NH] + hydrogen atom, [H]", "bond_dissociation_enthalpy_kj_per_mol": 415.1}
{"bond": "C-C", "radicals_formed": "[C]#N + NCC1[CH]CCC1", "bond_dissociation_enthalpy_kj_per_mol": 497.7}

**COC1COC([N+](=O)[O-])C1**

{"bond": "C-N", "radicals_formed": "COC1C[CH]OC1 + O=[N+][O-]", "bond_dissociation_enthalpy_kj_per_mol": 250.7}
{"bond": "C-O", "radicals_formed": "methoxy radical, C[O] + O=[N+]([O-])C1C[CH]CO1", "bond_dissociation_enthalpy_kj_per_mol": 353.4}
{"bond": "C-O", "radicals_formed": "methyl radical, [CH3] + [O]C1COC([N+](=O)[O-])C1", "bond_dissociation_enthalpy_kj_per_mol": 355.9}
{"bond": "C-H", "radicals_formed": "COC1CO[C]([N+](=O)[O-])C1 + hydrogen atom, [H]", "bond_dissociation_enthalpy_kj_per_mol": 382.4}
{"bond": "C-H", "radicals_formed": "CO[C]1COC([N+](=O)[O-])C1 + hydrogen atom, [H]", "bond_dissociation_enthalpy_kj_per_mol": 401.6}
{"bond": "C-H", "radicals_formed": "[CH2]OC1COC([N+](=O)[O-])C1 + hydrogen atom, [H]", "bond_dissociation_enthalpy_kj_per_mol": 402.3}
{"bond": "C-H", "radicals_formed": "COC1[CH]OC([N+](=O)[O-])C1 + hydrogen atom, [H]", "bond_dissociation_enthalpy_kj_per_mol": 402.8}
{"bond": "C-H", "radicals_formed": "COC1[CH]C([N+](=O)[O-])OC1 + hydrogen atom, [H]", "bond_dissociation_enthalpy_kj_per_mol": 419.9}

**C=C(C)PCOC**

{"bond": "C-P", "radicals_formed": "C=C(C)[PH] + [CH2]OC", "bond_dissociation_enthalpy_kj_per_mol": 261.2}
{"bond": "C-O", "radicals_formed": "C=C(C)PC[O] + methyl radical, [CH3]", "bond_dissociation_enthalpy_kj_per_mol": 314.9}
{"bond": "P-H", "radicals_formed": "C=C(C)[P]COC + hydrogen atom, [H]", "bond_dissociation_enthalpy_kj_per_mol": 328.4}
{"bond": "C-O", "radicals_formed": "[CH2]PC(=C)C + methoxy radical, C[O]", "bond_dissociation_enthalpy_kj_per_mol": 333.0}
{"bond": "C-P", "radicals_formed": "C=[C]C + COC[PH]", "bond_dissociation_enthalpy_kj_per_mol": 338.1}
{"bond": "C-H", "radicals_formed": "[CH2]C(=C)PCOC + hydrogen atom, [H]", "bond_dissociation_enthalpy_kj_per_mol": 372.4}
{"bond": "C-H", "radicals_formed": "C=C(C)P[CH]OC + hydrogen atom, [H]", "bond_dissociation_enthalpy_kj_per_mol": 380.7}
{"bond": "C-C", "radicals_formed": "C=[C]PCOC + methyl radical, [CH3]", "bond_dissociation_enthalpy_kj_per_mol": 395.1}
{"bond": "C-H", "radicals_formed": "[CH2]OCPC(=C)C + hydrogen atom, [H]", "bond_dissociation_enthalpy_kj_per_mol": 403.5}
{"bond": "C-H", "radicals_formed": "[CH]=C(C)PCOC + hydrogen atom, [H]", "bond_dissociation_enthalpy_kj_per_mol": 460.1}

**CC(=O)c1ccccc1C=O**

{"bond": "C-C", "radicals_formed": "methyl radical, [CH3] + O=[C]c1ccccc1C=O", "bond_dissociation_enthalpy_kj_per_mol": 347.5}
{"bond": "C-C", "radicals_formed": "CC(=O)c1[c]cccc1 + formyl radical, [CH]=O", "bond_dissociation_enthalpy_kj_per_mol": 392.0}
{"bond": "C-C", "radicals_formed": "acetyl radical, C[C]=O + O=Cc1[c]cccc1", "bond_dissociation_enthalpy_kj_per_mol": 393.2}
{"bond": "C-H", "radicals_formed": "[CH2]C(=O)c1ccccc1C=O + hydrogen atom, [H]", "bond_dissociation_enthalpy_kj_per_mol": 400.9}
{"bond": "C-H", "radicals_formed": "CC(=O)c1[c]cccc1C=O + hydrogen atom, [H]", "bond_dissociation_enthalpy_kj_per_mol": 468.0}
{"bond": "C-H", "radicals_formed": "CC(=O)c1cc[c]cc1C=O + hydrogen atom, [H]", "bond_dissociation_enthalpy_kj_per_mol": 472.7}
{"bond": "C-H", "radicals_formed": "CC(=O)c1c[c]ccc1C=O + hydrogen atom, [H]", "bond_dissociation_enthalpy_kj_per_mol": 473.1}
{"bond": "C-H", "radicals_formed": "CC(=O)c1ccc[c]c1C=O + hydrogen atom, [H]", "bond_dissociation_enthalpy_kj_per_mol": 477.0}

**CC(=O)OCC(=O)CC(O)CO**

{"bond": "C-O", "radicals_formed": "CC([O])=O + [CH2]C(=O)CC(O)CO", "bond_dissociation_enthalpy_kj_per_mol": 339.5}
{"bond": "C-C", "radicals_formed": "[CH2]OC(C)=O + O=[C]CC(O)CO", "bond_dissociation_enthalpy_kj_per_mol": 347.8}
{"bond": "C-C", "radicals_formed": "[CH2]C(=O)COC(C)=O + O[CH]CO", "bond_dissociation_enthalpy_kj_per_mol": 348.7}
{"bond": "C-C", "radicals_formed": "CC(=O)OCC(=O)C[CH]O + [CH2]O", "bond_dissociation_enthalpy_kj_per_mol": 358.8}
{"bond": "C-C", "radicals_formed": "CC(=O)OC[C]=O + [CH2]C(O)CO", "bond_dissociation_enthalpy_kj_per_mol": 366.0}
{"bond": "C-H", "radicals_formed": "CC(=O)O[CH]C(=O)CC(O)CO + hydrogen atom, [H]", "bond_dissociation_enthalpy_kj_per_mol": 381.1}
{"bond": "C-H", "radicals_formed": "CC(=O)OCC(=O)C[C](O)CO + hydrogen atom, [H]", "bond_dissociation_enthalpy_kj_per_mol": 381.6}
{"bond": "C-H", "radicals_formed": "CC(=O)OCC(=O)[CH]C(O)CO + hydrogen atom, [H]", "bond_dissociation_enthalpy_kj_per_mol": 396.9}
{"bond": "C-H", "radicals_formed": "CC(=O)OCC(=O)CC(O)[CH]O + hydrogen atom, [H]", "bond_dissociation_enthalpy_kj_per_mol": 398.5}
{"bond": "C-O", "radicals_formed": "CC(=O)OCC(=O)C[CH]CO + hydroxyl radical, [OH]", "bond_dissociation_enthalpy_kj_per_mol": 404.8}
{"bond": "C-C", "radicals_formed": "methyl radical, [CH3] + O=[C]OCC(=O)CC(O)CO", "bond_dissociation_enthalpy_kj_per_mol": 405.1}
{"bond": "C-O", "radicals_formed": "[CH2]C(O)CC(=O)COC(C)=O + hydroxyl radical, [OH]", "bond_dissociation_enthalpy_kj_per_mol": 405.2}
{"bond": "C-H", "radicals_formed": "[CH2]C(=O)OCC(=O)CC(O)CO + hydrogen atom, [H]", "bond_dissociation_enthalpy_kj_per_mol": 414.7}
{"bond": "C-O", "radicals_formed": "acetyl radical, C[C]=O + [O]CC(=O)CC(O)CO", "bond_dissociation_enthalpy_kj_per_mol": 418.9}
{"bond": "O-H", "radicals_formed": "CC(=O)OCC(=O)CC(O)C[O] + hydrogen atom, [H]", "bond_dissociation_enthalpy_kj_per_mol": 447.0}
{"bond": "O-H", "radicals_formed": "CC(=O)OCC(=O)CC([O])CO + hydrogen atom, [H]", "bond_dissociation_enthalpy_kj_per_mol": 456.5}

**O=[N+]([O-])NCCCCBr**

{"bond": "N-N", "radicals_formed": "O=[N+][O-] + [NH]CCCCBr", "bond_dissociation_enthalpy_kj_per_mol": 209.6}
{"bond": "C-Br", "radicals_formed": "[CH2]CCCN[N+](=O)[O-] + bromine atom, [Br]", "bond_dissociation_enthalpy_kj_per_mol": 298.7}
{"bond": "C-C", "radicals_formed": "[CH2]N[N+](=O)[O-] + [CH2]CCBr", "bond_dissociation_enthalpy_kj_per_mol": 352.3}
{"bond": "C-C", "radicals_formed": "[CH2]CN[N+](=O)[O-] + [CH2]CBr", "bond_dissociation_enthalpy_kj_per_mol": 368.7}
{"bond": "C-C", "radicals_formed": "[CH2]CCN[N+](=O)[O-] + [CH2]Br", "bond_dissociation_enthalpy_kj_per_mol": 373.7}
{"bond": "C-N", "radicals_formed": "[NH][N+](=O)[O-] + [CH2]CCCBr", "bond_dissociation_enthalpy_kj_per_mol": 380.7}
{"bond": "C-H", "radicals_formed": "O=[N+]([O-])N[CH]CCCBr + hydrogen atom, [H]", "bond_dissociation_enthalpy_kj_per_mol": 396.5}
{"bond": "C-H", "radicals_formed": "O=[N+]([O-])NCC[CH]CBr + hydrogen atom, [H]", "bond_dissociation_enthalpy_kj_per_mol": 403.0}
{"bond": "C-H", "radicals_formed": "O=[N+]([O-])NCCC[CH]Br + hydrogen atom, [H]", "bond_dissociation_enthalpy_kj_per_mol": 412.9}
{"bond": "C-H", "radicals_formed": "O=[N+]([O-])NC[CH]CCBr + hydrogen atom, [H]", "bond_dissociation_enthalpy_kj_per_mol": 415.1}
{"bond": "N-H", "radicals_formed": "O=[N+]([O-])[N]CCCCBr + hydrogen atom, [H]", "bond_dissociation_enthalpy_kj_per_mol": 417.1}